**Calculated proton affinities (isolated molecules, 298.15 K, ±2 kJ/mol)**

**Clc1ccc(C2CC2)nc1**

ion formed             atom  proton affinity (kJ/mol)
Clc1ccc(C2CC2)[nH+]c1  N     936.2

**Cc1cccnc1N(C)C**

ion formed          atom  proton affinity (kJ/mol)
Cc1ccc[nH+]c1N(C)C  N     972.3
Cc1cccnc1[NH+](C)C  N     953.2